Vibrations, calculated (isolated molecules, harmonic)

CC(=O)[C@@H]1CC[C@H]2OCS[C@@H]2N1, C8H13NO2S:

Harmonic vibrations (cm^-1): 50, 71, 117, 135, 160, 175, 260, 271, 316, 325, 381, 426, 476, 506, 533, 581, 596, 633, 732, 777, 806, 870, 883, 930, 964, 972, 974, 1000, 1036, 1049, 1105, 1128, 1143, 1155, 1174, 1177, 1203, 1227, 1257, 1274, 1311, 1321, 1333, 1346, 1372, 1374, 1393, 1409, 1420, 1465, 1475, 1484, 1491, 1505, 1517, 1778, 2958, 3026, 3034, 3036, 3041, 3043, 3047, 3086, 3103, 3113, 3146, 3166, 3501
Zero-point energy: 5.712 eV
Entropy at 298.15 K (vibrations below 60 cm^-1 counted as 60): 442.4 J/(mol K)
Rotational constants (GHz): 1.798, 0.490, 0.418

NC[C@@H]1C[C@@H]2CNO[C@]2(OC(F)(F)F)C1, C8H13F3N2O2:

Harmonic vibrations (cm^-1): 47, 63, 68, 93, 146, 162, 209, 228, 250, 254, 286, 369, 380, 391, 414, 453, 509, 549, 615, 637, 651, 682, 746, 755, 798, 833, 855, 868, 876, 889, 915, 953, 986, 1003, 1024, 1032, 1052, 1069, 1092, 1099, 1126, 1133, 1190, 1208, 1219, 1228, 1248, 1263, 1285, 1288, 1301, 1314, 1329, 1336, 1350, 1356, 1376, 1391, 1435, 1469, 1482, 1503, 1508, 1530, 1660, 2986, 3037, 3062, 3070, 3073, 3101, 3104, 3116, 3130, 3131, 3432, 3503, 3592
Zero-point energy: 6.148 eV
Entropy at 298.15 K (vibrations below 60 cm^-1 counted as 60): 482.7 J/(mol K)
Rotational constants (GHz): 1.208, 0.397, 0.364

C#CC/C(=N/O)c1ccc(C#N)cc1, C11H8N2O:

Harmonic vibrations (cm^-1): 23, 43, 67, 106, 124, 179, 220, 248, 293, 310, 343, 401, 406, 428, 453, 459, 544, 554, 601, 628, 652, 658, 665, 692, 763, 806, 851, 863, 928, 950, 976, 992, 1013, 1041, 1096, 1134, 1203, 1220, 1227, 1295, 1319, 1331, 1345, 1398, 1440, 1471, 1547, 1605, 1659, 1693, 2182, 2281, 3046, 3112, 3196, 3207, 3214, 3231, 3463, 3836
Zero-point energy: 4.403 eV
Entropy at 298.15 K (vibrations below 60 cm^-1 counted as 60): 470.7 J/(mol K)
Rotational constants (GHz): 1.161, 0.428, 0.352

CC(C)(C)CNC(=O)CCN, C8H18N2O:

Harmonic vibrations (cm^-1): 29, 57, 67, 82, 167, 204, 220, 248, 269, 275, 287, 293, 313, 346, 372, 403, 420, 468, 528, 614, 687, 750, 764, 836, 855, 916, 926, 951, 954, 959, 962, 986, 1021, 1054, 1087, 1100, 1128, 1165, 1249, 1255, 1270, 1295, 1314, 1322, 1344, 1377, 1392, 1401, 1403, 1427, 1431, 1470, 1479, 1484, 1490, 1493, 1511, 1514, 1518, 1524, 1601, 1657, 1737, 3014, 3020, 3023, 3030, 3034, 3037, 3077, 3094, 3098, 3099, 3103, 3106, 3110, 3115, 3123, 3498, 3506, 3585
Zero-point energy: 7.153 eV
Entropy at 298.15 K (vibrations below 60 cm^-1 counted as 60): 473.2 J/(mol K)
Rotational constants (GHz): 1.670, 0.663, 0.555

C=CO[C@@H](/C=C/OC(F)(F)F)P(C)C, C8H12F3O2P:

Harmonic vibrations (cm^-1): 7, 42, 52, 70, 72, 95, 153, 170, 177, 187, 194, 218, 239, 262, 270, 298, 383, 395, 446, 458, 565, 590, 625, 680, 689, 701, 717, 733, 783, 818, 840, 845, 886, 899, 919, 928, 942, 971, 985, 997, 1092, 1165, 1206, 1216, 1238, 1252, 1308, 1314, 1324, 1328, 1345, 1356, 1368, 1442, 1464, 1472, 1476, 1484, 1678, 1741, 3009, 3035, 3039, 3125, 3129, 3131, 3134, 3179, 3188, 3204, 3229, 3274
Zero-point energy: 5.284 eV
Entropy at 298.15 K (vibrations below 60 cm^-1 counted as 60): 540.3 J/(mol K)
Rotational constants (GHz): 0.994, 0.302, 0.260

C=CO[C@@H](/C=C\OC(F)(F)F)P(C)C, C8H12F3O2P:

Harmonic vibrations (cm^-1): 4, 28, 48, 76, 78, 88, 139, 175, 180, 188, 202, 209, 241, 279, 295, 323, 399, 432, 461, 496, 550, 601, 624, 643, 690, 709, 725, 732, 748, 824, 828, 844, 878, 902, 925, 935, 968, 976, 990, 1030, 1057, 1128, 1211, 1219, 1224, 1269, 1275, 1315, 1321, 1331, 1343, 1357, 1434, 1446, 1466, 1468, 1475, 1482, 1677, 1728, 3026, 3029, 3035, 3115, 3116, 3130, 3138, 3179, 3199, 3206, 3231, 3274
Zero-point energy: 5.292 eV
Entropy at 298.15 K (vibrations below 60 cm^-1 counted as 60): 536.5 J/(mol K)
Rotational constants (GHz): 0.846, 0.363, 0.293